Electron affinities of radicals, computed (isolated molecules, 298.15 K, ±2 kJ/mol)

radical: anion; electron affinity (kJ/mol)
O=C1OC[C]1Cl: O=C1OC[C-]1Cl; 207.0
[NH]C(=O)CC=Cc1ccccc1: [NH-]C(=O)CC=Cc1ccccc1; 295.8
NC(=O)[CH]C=Cc1ccccc1: NC(=O)[CH-]C=Cc1ccccc1; 176.0
CCCC([CH]C=O)CN: CCCC([CH-]C=O)CN; 198.1
O=[N+]([O-])C[N]S(=O)(=O)CCl: O=[N+]([O-])C[N-]S(=O)(=O)CCl; 412.8
O=[N+]([O-])CNS(=O)(=O)[CH]Cl: O=[N+]([O-])CNS(=O)(=O)[CH-]Cl; 255.9